## Computed enthalpies of homolysis (gas phase, 298.15 K, some bonds left out, machine-learned potential, ±2 kJ/mol)

### CC(=O)OC(=O)C(=O)C1CCC1

bond	radicals formed	enthalpy of homolysis (kJ/mol)
C-H	CC(=O)OC(=O)C(=O)C1[CH]CC1 + hydrogen atom, [H]	422.3
C-H	CC(=O)OC(=O)C(=O)C1C[CH]C1 + hydrogen atom, [H]	419.4
C-H	[CH2]C(=O)OC(=O)C(=O)C1CCC1 + hydrogen atom, [H]	413.0
C-C	methyl radical, [CH3] + O=[C]OC(=O)C(=O)C1CCC1	398.3
C-H	CC(=O)OC(=O)C(=O)[C]1CCC1 + hydrogen atom, [H]	372.1
C-O	CC([O])=O + O=[C]C(=O)C1CCC1	369.7
C-C	CC(=O)OC(=O)[C]=O + [CH]1CCC1	367.0
C-C	CC(=O)O[C]=O + O=[C]C1CCC1	329.5

### CC(=O)OC(=O)C(=O)c1ccc(C#N)cc1

bond	radicals formed	enthalpy of homolysis (kJ/mol)
C-C	CC(=O)OC(=O)C(=O)c1cc[c]cc1 + [C]#N	553.5
C-H	CC(=O)OC(=O)C(=O)c1c[c]c(C#N)cc1 + hydrogen atom, [H]	480.6
C-H	CC(=O)OC(=O)C(=O)c1[c]cc(C#N)cc1 + hydrogen atom, [H]	476.4
C-H	[CH2]C(=O)OC(=O)C(=O)c1ccc(C#N)cc1 + hydrogen atom, [H]	412.4
C-C	CC(=O)OC(=O)[C]=O + N#Cc1cc[c]cc1	410.9
C-C	methyl radical, [CH3] + N#Cc1ccc(C(=O)C(=O)O[C]=O)cc1	401.3
C-O	CC([O])=O + N#Cc1ccc(C(=O)[C]=O)cc1	363.5
C-C	CC(=O)O[C]=O + N#Cc1ccc([C]=O)cc1	326.2